Reaction thermochemistry, calculated (gas phase, 298.15 K, ±3 kJ/mol)

reaction: type, reaction enthalpy (kJ/mol), Gibbs energy of reaction (kJ/mol)
CCC(=O)C=CCC(C)=O + C = CC(C)=O + CC=CC(=O)CC: exchange of groups with methane, 6.5, -2.9
CCC(=O)C=CCC(C)=O + Cl = CCC(=O)C(Cl)CCC(C)=O: addition of hydrogen chloride to the C=C bond, -60.2, -10.1
CCC(=O)C=CCC(C)=O + O = CCC(=O)C(O)CCC(C)=O: addition of water to the C=C bond, -47.5, 0.4
CCC(=O)C=CCC(C)=O + CO = CCC(=O)C=CCC(C)(O)OC: addition of methanol to the carbonyl group, -40.2, 20.9
CC(C)(Cc1ccccc1)C1CC1 + ClCl = CC(C)(Cc1ccccc1Cl)C1CC1 + Cl: chlorination of the aromatic ring, -124.1, -119.2
CC(C)(Cc1ccccc1)C1CC1 + O[N+](=O)[O-] = CC(C)(Cc1cccc([N+](=O)[O-])c1)C1CC1 + O: nitration of the aromatic ring with nitric acid, -131.7, -124.6
CC(C)(Cc1ccccc1)C1CC1 + C = CC + CC(Cc1ccccc1)C1CC1: exchange of groups with methane, 15.2, 7.7
CC(C)(Cc1ccccc1)C1CC1 + O[N+](=O)[O-] = CC(C)(Cc1ccccc1[N+](=O)[O-])C1CC1 + O: nitration of the aromatic ring with nitric acid, -120.8, -111.5
CC(=O)OCNc1cccc(C(N)=O)c1 + C = CC + NC(=O)c1cccc(NCOC=O)c1: exchange of groups with methane, 44.9, 40.7
CC(=O)OCNc1cccc(C(N)=O)c1 + ClCl = CC(=O)OCNc1cc(C(N)=O)ccc1Cl + Cl: chlorination of the aromatic ring, -127.4, -125.1
CC(=O)OCNc1cccc(C(N)=O)c1 + O[N+](=O)[O-] = CC(=O)OCNc1cc(C(N)=O)cc([N+](=O)[O-])c1 + O: nitration of the aromatic ring with nitric acid, -126.3, -122.3
CC(=O)OCNc1cccc(C(N)=O)c1 + ClCl = CC(=O)OCNc1cccc(C(N)=O)c1Cl + Cl: chlorination of the aromatic ring, -109.3, -108.8
NC(=O)C1COC(C2CC2)C1 + C = CC1COC(C2CC2)C1 + NC=O: exchange of groups with methane, 39.0, 27.3
NC(=O)C1COC(C2CC2)C1 + ClCl = NC(=O)C1(Cl)COC(C2CC2)C1 + Cl: chlorination of a saturated carbon, -123.2, -120.8
NC(=O)C1COC(C2CC2)C1 + [H][H] = CC(C)C1CC(C(N)=O)CO1: opening of the three-membered ring with hydrogen, -159.3, -125.4
NC(=O)C1COC(C2CC2)C1 + O = N + O=C(O)C1COC(C2CC2)C1: hydrolysis of the C(=O)-N bond, 9.3, 9.2
COS(=O)(=O)OCCCl + O = COS(=O)(=O)OCCO + Cl: exchange of chlorine for hydroxyl, 19.3, 18.6
COS(=O)(=O)OCCCl + O = COS(=O)(=O)O + OCCCl: hydrolysis of the sulfonate or sulfate, 14.4, 5.9
COS(=O)(=O)OCCCl + ClCl = COS(=O)(=O)OCC(Cl)Cl + Cl: chlorination of a saturated carbon, -102.7, -101.2
COS(=O)(=O)OCCCl = C=COS(=O)(=O)OC + Cl: loss of hydrogen chloride, 62.4, 14.0
CSc1cccc(S(=O)(=O)NCCO)c1 + ClCl = CSc1cc(S(=O)(=O)NCCO)ccc1Cl + Cl: chlorination of the aromatic ring, -111.6, -112.8
CSc1cccc(S(=O)(=O)NCCO)c1 + O[N+](=O)[O-] = CSc1cc([N+](=O)[O-])cc(S(=O)(=O)NCCO)c1 + O: nitration of the aromatic ring with nitric acid, -118.9, -115.3
CSc1cccc(S(=O)(=O)NCCO)c1 + O[N+](=O)[O-] = CSc1cccc(S(=O)(=O)NCCO)c1[N+](=O)[O-] + O: nitration of the aromatic ring with nitric acid, -89.2, -84.4
CSc1cccc(S(=O)(=O)NCCO)c1 = C=CNS(=O)(=O)c1cccc(SC)c1 + O: loss of water, 31.9, -18.5
CC(=O)NC=Cc1ccco1 + O[N+](=O)[O-] = CC(=O)NC=Cc1cc([N+](=O)[O-])co1 + O: nitration of the aromatic ring with nitric acid, -103.7, -98.9
CC(=O)NC=Cc1ccco1 + O = CC(=O)O + NC=Cc1ccco1: hydrolysis of the C(=O)-N bond, 17.6, 12.3
CC(=O)NC=Cc1ccco1 + Br = CC(=O)NC(Br)Cc1ccco1: addition of hydrogen bromide to the C=C bond, -42.6, 2.0
CC(=O)NC=Cc1ccco1 + ClCl = O=C(CCl)NC=Cc1ccco1 + Cl: chlorination of a saturated carbon, -111.2, -106.3
Cc1cc(-c2ccco2)no1 + O[N+](=O)[O-] = Cc1cc(-c2occc2[N+](=O)[O-])no1 + O: nitration of the aromatic ring with nitric acid, -100.0, -92.4
Cc1cc(-c2ccco2)no1 + ClCl = Cc1cc(-c2cc(Cl)co2)no1 + Cl: chlorination of the aromatic ring, -107.6, -105.5
Cc1cc(-c2ccco2)no1 + O[N+](=O)[O-] = Cc1cc(-c2ccc([N+](=O)[O-])o2)no1 + O: nitration of the aromatic ring with nitric acid, -106.1, -100.5
Cc1cc(-c2ccco2)no1 + ClCl = Cc1cc(-c2occc2Cl)no1 + Cl: chlorination of the aromatic ring, -104.7, -101.6
C#CCC(=O)OOC(C)=O + [H][H] = C=CCC(=O)OOC(C)=O: hydrogenation of the C#C bond to C=C, -180.3, -143.3
C#CCC(=O)OOC(C)=O + [H][H] = C#CCC(=O)O + CC(=O)O: reduction of the peroxide with hydrogen, -335.9, -351.9
C#CCC(=O)OOC(C)=O + C = C#CCC + CC(=O)OOC=O: exchange of groups with methane, 27.5, 19.4
C#CCC(=O)OOC(C)=O + ClCl = C#CCC(=O)OOC(=O)CCl + Cl: chlorination of a saturated carbon, -87.5, -83.1
Cc1ccc2ccc(C(C)C)nc2c1 + ClCl = CC(C)c1ccc2ccc(CCl)cc2n1 + Cl: chlorination of a saturated carbon, -113.0, -109.4
Cc1ccc2ccc(C(C)C)nc2c1 + C = CCC + Cc1ccc2ccc(C)nc2c1: exchange of groups with methane, 17.4, 6.9
Cc1ccc2ccc(C(C)C)nc2c1 + ClCl = Cc1cc(Cl)c2ccc(C(C)C)nc2c1 + Cl: chlorination of the aromatic ring, -123.4, -121.1
Cc1ccc2ccc(C(C)C)nc2c1 + O[N+](=O)[O-] = Cc1ccc2ccc(C(C)C)nc2c1[N+](=O)[O-] + O: nitration of the aromatic ring with nitric acid, -108.1, -104.1
COP(=O)(OC)OCC#N + O = CO + COP(=O)(O)OCC#N: hydrolysis of the phosphate, 14.8, 10.1
COP(=O)(OC)OCC#N + C = C#N + CCOP(=O)(OC)OC: exchange of groups with methane, 8.8, 4.6
COP(=O)(OC)OCC#N + ClCl = COP(=O)(OCCl)OCC#N + Cl: chlorination of a saturated carbon, -110.1, -107.6
COP(=O)(OC)OCC#N + O = COP(=O)(O)OC + N#CCO: hydrolysis of the phosphate, 2.4, -5.2
CCCC(C)(C)C1CC1 + ClCl = CCCC(C)(CCl)C1CC1 + Cl: chlorination of a saturated carbon, -121.4, -118.3
CCCC(C)(C)C1CC1 + C = CC + CCCC(C)C1CC1: exchange of groups with methane, 14.1, 8.9
CCCC(C)(C)C1CC1 + [H][H] = CCCC(C)(C)CCC: opening of the three-membered ring with hydrogen, -149.1, -117.5
CCCC(C)(C)C1CC1 + ClCl = CC(C)(CCCCl)C1CC1 + Cl: chlorination of a saturated carbon, -122.1, -118.6